Calculated conformers of CCOc1cnccc1C[C@]12CCCC[C@H]1CCN2 (gas phase, atoms numbered as in the SMILES, hydrogens last, ±0.4 kJ/mol)

conformer	shape	relative energy (kJ/mol)
1	C1-C2-O3-C4 -179°; C2-O3-C4-C5 0°; C8-C9-C10-C11 -83°; C9-C10-C11-C12 -65°; C10 on C11 axial; N19 on C11 equatorial; C17 on C16 axial	0.0
2	C1-C2-O3-C4 179°; C2-O3-C4-C5 2°; C8-C9-C10-C11 -61°; C9-C10-C11-C12 -44°; C10 on C11 axial; N19 on C11 equatorial; C17 on C16 axial	7.2
3	C1-C2-O3-C4 -78°; C2-O3-C4-C5 -4°; C8-C9-C10-C11 -93°; C9-C10-C11-C12 -175°	19.5